# Conformers, calculated (gas phase, atoms numbered as in the SMILES, hydrogens last, ±0.1 kcal/mol)

## C[Si](C)(C)Oc1nc(Cl)cc(C(=O)OC=O)n1

conformer  shape                                                                                                       energy above the lowest (kcal/mol)
1          C1-Si2-O5-C6 61°; Si2-O5-C6-N7 -180°; C10-C11-C12-O13 3°; C11-C12-O14-C15 -177°; C12-O14-C15-O16 -177°      0.00
2          C1-Si2-O5-C6 -180°; Si2-O5-C6-N7 180°; C10-C11-C12-O13 -179°; C11-C12-O14-C15 -180°; C12-O14-C15-O16 -180°  0.43
3          C1-Si2-O5-C6 62°; Si2-O5-C6-N7 0°; C10-C11-C12-O13 0°; C11-C12-O14-C15 180°; C12-O14-C15-O16 180°           0.99
4          C1-Si2-O5-C6 62°; Si2-O5-C6-N7 -1°; C10-C11-C12-O13 18°; C11-C12-O14-C15 56°; C12-O14-C15-O16 18°           1.30

## C[Si](C)(C)Sc1noc(B(O)O)n1

conformer  shape                                                                                               energy above the lowest (kcal/mol)
1          C1-Si2-S5-C6 -62°; Si2-S5-C6-N7 179°; O8-C9-B10-O11 -180°; C9-B10-O11-H23 0°; C9-B10-O12-H24 0°     0.00
2          C1-Si2-S5-C6 59°; Si2-S5-C6-N7 88°; O8-C9-B10-O11 -1°; C9-B10-O11-H23 180°; C9-B10-O12-H24 0°       0.66
3          C1-Si2-S5-C6 -60°; Si2-S5-C6-N7 -93°; O8-C9-B10-O11 -179°; C9-B10-O11-H23 1°; C9-B10-O12-H24 0°     1.41
4          C1-Si2-S5-C6 -180°; Si2-S5-C6-N7 178°; O8-C9-B10-O11 -2°; C9-B10-O11-H23 180°; C9-B10-O12-H24 180°  4.60

## C[Si](C)(C)Sc1occc1C(=O)Nc1cn[nH]n1

conformer  shape                                                                                                energy above the lowest (kcal/mol)
1          C1-Si2-S5-C6 -69°; Si2-S5-C6-O7 -92°; C9-C10-C11-O12 7°; C10-C11-N13-C14 -174°; C11-N13-C14-C15 -9°  0.00
2          C1-Si2-S5-C6 -71°; Si2-S5-C6-O7 -93°; C9-C10-C11-O12 8°; C10-C11-N13-C14 -173°; C11-N13-C14-C15 -9°  0.01
3          C1-Si2-S5-C6 67°; Si2-S5-C6-O7 93°; C9-C10-C11-O12 -9°; C10-C11-N13-C14 174°; C11-N13-C14-C15 7°     0.03